**Conformers (computed, isolated molecules, atoms numbered as in the SMILES, hydrogens last, from a machine-learned potential, ±0.1 kcal/mol)**

CC(C)(C)C=C=Cc1ccco1:

{"conformer": "1", "shape": "C1-C2-C5-C6 120°; C6-C7-C8-C9 -178°", "relative_energy_kcal_per_mol": 0.00}
{"conformer": "2", "shape": "C1-C2-C5-C6 1°; C6-C7-C8-C9 0°", "relative_energy_kcal_per_mol": 0.37}

Cc1ccc(C(=O)C(C)(C)C)c(N)c1:

{"conformer": "1", "shape": "C4-C5-C6-O7 173°; C5-C6-C8-C9 68°; C5-C12-N13-H29 13°; hydrogen bond N13-H···O7 1.85 Å", "relative_energy_kcal_per_mol": 0.00}
{"conformer": "2", "shape": "C4-C5-C6-O7 127°; C5-C6-C8-C9 56°; C5-C12-N13-H29 35°; hydrogen bond N13-H···O7 2.12 Å", "relative_energy_kcal_per_mol": 1.88}

CO/C=C(/[C@@H](O)c1nnco1)[C@@H]1CSc2nonc21:

{"conformer": "1", "shape": "C1-O2-C3-C4 161°; C3-C4-C5-O6 119°; C4-C5-O6-H25 -47°; C4-C5-C7-N8 1°; C3-C4-C12-C13 64°", "relative_energy_kcal_per_mol": 0.00}
{"conformer": "2", "shape": "C1-O2-C3-C4 -173°; C3-C4-C5-O6 109°; C4-C5-O6-H25 131°; C4-C5-C7-N8 -105°; C3-C4-C12-C13 -129°; hydrogen bond O6-H···N8 2.23 Å", "relative_energy_kcal_per_mol": 0.91}
{"conformer": "3", "shape": "C1-O2-C3-C4 -173°; C3-C4-C5-O6 7°; C4-C5-O6-H25 69°; C4-C5-C7-N8 -35°; C3-C4-C12-C13 -76°", "relative_energy_kcal_per_mol": 0.99}
{"conformer": "4", "shape": "C1-O2-C3-C4 151°; C3-C4-C5-O6 120°; C4-C5-O6-H25 180°; C4-C5-C7-N8 4°; C3-C4-C12-C13 69°", "relative_energy_kcal_per_mol": 1.89}
{"conformer": "5", "shape": "C1-O2-C3-C4 -177°; C3-C4-C5-O6 109°; C4-C5-O6-H25 -175°; C4-C5-C7-N8 110°; C3-C4-C12-C13 -131°", "relative_energy_kcal_per_mol": 2.85}

CO/C=C(/[C@@H](O)c1nnco1)[C@H]1CSc2nonc21:

{"conformer": "1", "shape": "C1-O2-C3-C4 176°; C3-C4-C5-O6 106°; C4-C5-O6-H25 70°; C4-C5-C7-N8 15°; C3-C4-C12-C13 70°; hydrogen bond O6-H···N18 1.97 Å", "relative_energy_kcal_per_mol": 0.00}
{"conformer": "2", "shape": "C1-O2-C3-C4 166°; C3-C4-C5-O6 107°; C4-C5-O6-H25 61°; C4-C5-C7-N8 -91°; C3-C4-C12-C13 86°; hydrogen bond O6-H···N18 1.99 Å", "relative_energy_kcal_per_mol": 2.72}
{"conformer": "3", "shape": "C1-O2-C3-C4 -163°; C3-C4-C5-O6 131°; C4-C5-O6-H25 -180°; C4-C5-C7-N8 132°; C3-C4-C12-C13 -65°", "relative_energy_kcal_per_mol": 2.91}
{"conformer": "4", "shape": "C1-O2-C3-C4 169°; C3-C4-C5-O6 136°; C4-C5-O6-H25 -53°; C4-C5-C7-N8 4°; C3-C4-C12-C13 137°", "relative_energy_kcal_per_mol": 3.91}

CO/C=C(\[C@@H](O)c1nnco1)[C@H]1CSc2nonc21:

{"conformer": "1", "shape": "C1-O2-C3-C4 -168°; C3-C4-C5-O6 134°; C4-C5-O6-H25 129°; C4-C5-C7-N8 -119°; C3-C4-C12-C13 -94°; hydrogen bond O6-H···N8 2.13 Å", "relative_energy_kcal_per_mol": 0.00}
{"conformer": "2", "shape": "C1-O2-C3-C4 -171°; C3-C4-C5-O6 104°; C4-C5-O6-H25 68°; C4-C5-C7-N8 10°; C3-C4-C12-C13 74°; hydrogen bond O6-H···N18 1.96 Å", "relative_energy_kcal_per_mol": 0.67}
{"conformer": "3", "shape": "C1-O2-C3-C4 177°; C3-C4-C5-O6 156°; C4-C5-O6-H25 -65°; C4-C5-C7-N8 -10°; C3-C4-C12-C13 121°", "relative_energy_kcal_per_mol": 1.07}
{"conformer": "4", "shape": "C1-O2-C3-C4 -179°; C3-C4-C5-O6 144°; C4-C5-O6-H25 -177°; C4-C5-C7-N8 135°; C3-C4-C12-C13 -95°", "relative_energy_kcal_per_mol": 1.72}
{"conformer": "5", "shape": "C1-O2-C3-C4 -135°; C3-C4-C5-O6 -46°; C4-C5-O6-H25 51°; C4-C5-C7-N8 -55°; C3-C4-C12-C13 115°", "relative_energy_kcal_per_mol": 2.65}

C=CCCC(=O)/C=C/[S@@](C)=O:

{"conformer": "1", "shape": "C1-C2-C3-C4 115°; C2-C3-C4-C5 70°; C3-C4-C5-O6 5°; C4-C5-C7-C8 179°; C7-C8-S9-C10 -120°", "relative_energy_kcal_per_mol": 0.00}
{"conformer": "2", "shape": "C1-C2-C3-C4 -119°; C2-C3-C4-C5 57°; C3-C4-C5-O6 -121°; C4-C5-C7-C8 -173°; C7-C8-S9-C10 -119°", "relative_energy_kcal_per_mol": 0.61}
{"conformer": "3", "shape": "C1-C2-C3-C4 0°; C2-C3-C4-C5 74°; C3-C4-C5-O6 20°; C4-C5-C7-C8 -178°; C7-C8-S9-C10 -119°", "relative_energy_kcal_per_mol": 0.82}
{"conformer": "4", "shape": "C1-C2-C3-C4 4°; C2-C3-C4-C5 65°; C3-C4-C5-O6 -126°; C4-C5-C7-C8 -171°; C7-C8-S9-C10 -119°", "relative_energy_kcal_per_mol": 0.88}
{"conformer": "5", "shape": "C1-C2-C3-C4 116°; C2-C3-C4-C5 -63°; C3-C4-C5-O6 -76°; C4-C5-C7-C8 -176°; C7-C8-S9-C10 -118°", "relative_energy_kcal_per_mol": 1.08}